**Enthalpies of isomers (computed, isolated molecules, 298.15 K)**

C4H5FO3 (±0.18 kcal/mol):

isomer: ΔH relative to the lowest isomer listed (kcal/mol)
- O=C1OC[C@@H](O)[C@@H]1F: 0.5
- O=C1OC[C@@H](O)[C@H]1F: 0.0

C5H11BrO (±0.3 kcal/mol):

- CC(C)(CO)CBr: 0.0
- COC(C)(C)CBr: 9.8

C12H16N2O4 (±0.3 kcal/mol):

- C#CCC(=O)N[C@@]1(C(=O)OC)CC[C@@H](/C=N/O)C1: 1.2
- C#CCC(=O)N[C@@]1(C(=O)OC)CC[C@H](/C=N/O)C1: 0.0
- C#CCC(=O)N[C@@]1(C(=O)OC)CC[C@H](/C=N\O)C1: 1.9
- C#CCC(=O)N[C@@]1(C(=O)OC)CC[C@@H](/C=N\O)C1: 0.5

C3H4N2S (±0.3 kcal/mol):

- N#CCC(=N)S: 14.2
- Sc1ccn[nH]1: 15.1
- Cc1nncs1: 15.1
- Nc1nccs1: 0.0
- Cc1csnn1: 19.5
- Sc1cc[nH]n1: 15.0

C9H11ClO (±0.5 kcal/mol):

- C=C(CCl)CO/C=C/C#CC: 74.2
- Cl[C@@H]1CC[C@@H](c2ccco2)C1: 14.0
- O[C@@H](Cl)CCc1ccccc1: 0.0

C6H6FNO2 (±0.5 kcal/mol):

- N#CCCOC(=O)/C=C/F: 20.0
- N#CC[C@@H]1COC(=O)[C@@H]1F: 10.0
- N#CC(=O)/C=C/[C@@H](O)CF: 35.5
- C=C/C=C(\C(N)=O)C(=O)F: 2.5
- COC(=O)c1c[nH]c(F)c1: 7.7
- N#CCC(=O)CCC(=O)F: 0.0
- CC(=O)Nc1cocc1F: 18.3
- CC(=O)Oc1ccc(F)[nH]1: 11.3
- N#CC/C=C/C(=O)OCF: 17.2
- CC(=O)Cc1cc(F)no1: 41.5
- CC(=O)Nc1ccc(F)o1: 13.9
- C#CC/C=N\OC(=O)CF: 85.9

C4H9NO4 (±0.4 kcal/mol):

- COCOC(=O)NCO: 0.0
- NC(=O)COCOCO: 4.5

C12H22FNO3S2 (±0.3 kcal/mol):

- CS[C@@H](O)C[C@@]1(NC(C)=O)CCC[C@@H](O[C@H](C)F)S1: 0.0
- CS[C@@H](O)C[C@@]1(NC(C)=O)CCC[C@@H](O[C@@H](C)F)S1: 0.8
- CS[C@@H](O)C[C@@]1(NC(C)=O)CCC[C@H](O[C@@H](C)F)S1: 0.1
- CS[C@@H](O)C[C@@]1(NC(C)=O)CCC[C@H](O[C@H](C)F)S1: 2.2